**Bonds broken and formed (calculated, gas phase, 298.15 K, bond dissociation enthalpies in kcal/mol, ±0.6 kcal/mol)**

CC(C=O)c1ccc(C#N)cc1 + ammonia (N) → formamide (NC=O) + CCc1ccc(C#N)cc1
Broken: C-C in CC(C=O)c1ccc(C#N)cc1 68.9, N-H in ammonia (N) 107.2
Formed: C-N in formamide (NC=O) 99.4, C-H in CCc1ccc(C#N)cc1 86.7
ΔH = 176.1 - 186.1 = -10.0 kcal/mol